Relaxed molecules, calculated positions (Å). Atoms in the order of the SMILES, hydrogens last

atom	x (Å)	y (Å)	z (Å)
O1	-0.849	-1.804	-2.411
C2	-1.448	-1.421	-1.441
S3	-3.026	-0.626	-1.621
C4	-0.924	-1.614	-0.022
C5	-0.801	-0.297	0.716
O6	-1.714	0.143	1.390
C7	0.439	0.453	0.558
C8	0.824	1.672	1.037
C9	2.133	1.900	0.534
C10	2.445	0.804	-0.211
O11	1.432	-0.087	-0.208
H12	-3.210	-0.369	-0.319
H13	-1.635	-2.227	0.529
H14	0.034	-2.119	-0.110
H15	0.226	2.309	1.663
H16	2.760	2.757	0.698
H17	3.313	0.526	-0.780

Bonds of each atom but hydrogen, with their lengths:
O1: C2 1.203
C2: O1 1.203, S3 1.776, C4 1.525
S3: C2 1.776, H12 1.340
C4: C2 1.525, C5 1.515, H13 1.089, H14 1.087
C5: C4 1.515, O6 1.217, C7 1.458
O6: C5 1.217
C7: C5 1.458, C8 1.365, O11 1.365
C8: C7 1.365, C9 1.421, H15 1.075
C9: C8 1.421, C10 1.361, H16 1.074
C10: C9 1.361, O11 1.349, H17 1.074
O11: C7 1.365, C10 1.349

Double bonds: O1=C2, C5=O6
Aromatic bonds: C7:C8, C7:O11, C8:C9, C9:C10, C10:O11

SMILES: O=C(S)CC(=O)c1ccco1


atom	x (Å)	y (Å)	z (Å)
C1	-1.394	-2.664	1.823
C2	-1.802	-2.513	0.389
O3	-2.530	-3.291	-0.190
C4	-1.283	-1.342	-0.378
N5	-0.508	-0.527	0.221
O6	-0.130	0.495	-0.667
C7	0.729	1.394	-0.085
O8	1.140	1.331	1.032
C9	1.078	2.464	-1.083
C10	2.574	2.710	-1.103
O11	3.175	2.958	-2.116
H12	-1.731	-1.800	2.395
H13	-1.830	-3.575	2.220
H14	-0.309	-2.689	1.903
H15	-1.583	-1.234	-1.416
H16	0.722	2.241	-2.083
H17	0.604	3.386	-0.735
H18	3.076	2.656	-0.126

Bonds of each atom but hydrogen, with their lengths:
C1: C2 1.499, H12 1.090, H13 1.085, H14 1.088
C2: C1 1.499, O3 1.213, C4 1.493
O3: C2 1.213
C4: C2 1.493, N5 1.274, H15 1.086
N5: C4 1.274, O6 1.406
O6: N5 1.406, C7 1.373
C7: O6 1.373, O8 1.192, C9 1.504
O8: C7 1.192
C9: C7 1.504, C10 1.516, H16 1.085, H17 1.094
C10: C9 1.516, O11 1.204, H18 1.100
O11: C10 1.204

Double bonds: C2=O3, C4=N5, C7=O8, C10=O11

SMILES: CC(=O)/C=N/OC(=O)CC=O


atom	x (Å)	y (Å)	z (Å)
C1	-0.422	0.012	4.230
C2	-0.876	-0.125	2.850
C3	-1.270	-0.232	1.715
C4	-1.691	-0.397	0.320
O5	-1.974	0.880	-0.223
C6	-0.627	-1.170	-0.472
C7	0.774	-0.612	-0.409
O8	1.738	-1.336	-0.281
C9	0.977	0.876	-0.599
S10	0.682	1.408	-2.315
C11	1.818	0.284	-3.125
O12	-0.688	0.961	-2.707
H13	-0.820	0.922	4.674
H14	-0.758	-0.833	4.829
H15	0.664	0.054	4.278
H16	-2.598	-1.008	0.304
H17	-1.818	0.856	-1.180
H18	-0.926	-1.176	-1.525
H19	-0.580	-2.198	-0.116
H20	2.008	1.137	-0.368
H21	0.277	1.462	-0.007
H22	1.543	-0.746	-2.913
H23	1.736	0.490	-4.189
H24	2.829	0.489	-2.775

Bonds of each atom but hydrogen, with their lengths:
C1: C2 1.459, H13 1.088, H14 1.089, H15 1.088
C2: C1 1.459, C3 1.206
C3: C2 1.206, C4 1.466
C4: C3 1.466, O5 1.416, C6 1.535, H16 1.094
O5: C4 1.416, H17 0.970
C6: C4 1.535, C7 1.509, H18 1.095, H19 1.089
C7: C6 1.509, O8 1.212, C9 1.514
O8: C7 1.212
C9: C7 1.514, S10 1.821, H20 1.088, H21 1.088
S10: C9 1.821, C11 1.792, O12 1.493
C11: S10 1.792, H22 1.087, H23 1.087, H24 1.089
O12: S10 1.493

Double bonds: C7=O8, S10=O12
Triple bond: C2#C3

SMILES: CC#C[C@@H](O)CC(=O)C[S@@](C)=O


atom	x (Å)	y (Å)	z (Å)
N1	0.351	-3.122	-0.064
C2	-0.275	-2.687	1.069
O3	-1.160	-3.310	1.627
C4	0.242	-1.402	1.590
C5	-0.460	-0.867	2.579
O6	-1.048	-0.376	3.440
C7	1.469	-0.714	1.065
O8	1.350	-0.346	-0.306
C9	0.494	0.675	-0.631
C10	-0.072	1.552	0.288
C11	-0.909	2.569	-0.169
C12	-1.181	2.717	-1.520
C13	-0.605	1.833	-2.431
C14	0.225	0.816	-1.991
H15	-0.074	-3.920	-0.504
H16	0.799	-2.444	-0.658
H17	1.731	0.147	1.679
H18	2.310	-1.404	1.075
H19	0.122	1.471	1.346
H20	-1.349	3.246	0.550
H21	-1.833	3.506	-1.863
H22	-0.806	1.936	-3.488
H23	0.682	0.125	-2.685

Bonds of each atom but hydrogen, with their lengths:
N1: C2 1.366, H15 1.005, H16 1.007
C2: N1 1.366, O3 1.218, C4 1.480
O3: C2 1.218
C4: C2 1.480, C5 1.326, C7 1.501
C5: C4 1.326, O6 1.152
O6: C5 1.152
C7: C4 1.501, O8 1.425, H17 1.089, H18 1.088
O8: C7 1.425, C9 1.371
C9: O8 1.371, C10 1.391, C14 1.393
C10: C9 1.391, C11 1.394, H19 1.079
C11: C10 1.394, C12 1.386, H20 1.081
C12: C11 1.386, C13 1.394, H21 1.079
C13: C12 1.394, C14 1.384, H22 1.081
C14: C9 1.393, C13 1.384, H23 1.081

Double bonds: C2=O3, C4=C5, C5=O6
Aromatic bonds: C9:C10, C9:C14, C10:C11, C11:C12, C12:C13, C13:C14

SMILES: NC(=O)C(=C=O)COc1ccccc1


atom	x (Å)	y (Å)	z (Å)
C1	2.097	-2.507	1.957
C2	1.808	-1.367	1.332
C3	0.421	-0.898	1.020
C4	0.232	-0.744	-0.467
N5	0.785	0.483	-1.069
C6	-0.670	0.249	-1.093
C7	-1.519	1.229	-0.333
C8	-1.738	2.504	-1.136
H9	3.119	-2.803	2.147
H10	1.315	-3.173	2.298
H11	2.611	-0.719	0.995
H12	-0.309	-1.607	1.415
H13	0.248	0.065	1.500
H14	0.381	-1.661	-1.026
H15	1.191	0.277	-1.973
H16	-1.087	-0.047	-2.051
H17	-1.033	1.472	0.610
H18	-2.477	0.761	-0.096
H19	-0.782	2.971	-1.366
H20	-2.344	3.221	-0.584
H21	-2.245	2.292	-2.077

Bonds of each atom but hydrogen, with their lengths:
C1: C2 1.332, H9 1.081, H10 1.082
C2: C1 1.332, C3 1.497, H11 1.085
C3: C2 1.497, C4 1.507, H12 1.092, H13 1.090
C4: C3 1.507, N5 1.474, C6 1.480, H14 1.084
N5: C4 1.474, C6 1.474, H15 1.012
C6: C4 1.480, N5 1.474, C7 1.503, H16 1.086
C7: C6 1.503, C8 1.523, H17 1.088, H18 1.092
C8: C7 1.523, H19 1.089, H20 1.089, H21 1.090

Double bond: C1=C2

SMILES: C=CC[C@@H]1N[C@@H]1CC


atom	x (Å)	y (Å)	z (Å)
C1	1.430	2.976	-1.519
C2	0.337	1.940	-1.569
O3	-0.036	1.459	-2.633
N4	-0.185	1.572	-0.378
C5	-1.245	0.586	-0.247
C6	-0.743	-0.837	0.004
C7	-0.011	-1.372	-1.230
O8	-0.758	-1.242	-2.417
C9	0.122	-0.949	1.268
C10	0.546	-2.391	1.537
C11	-0.587	-0.399	2.503
H12	1.267	3.687	-2.323
H13	2.383	2.481	-1.700
H14	1.477	3.500	-0.568
H15	0.190	1.998	0.450
H16	-1.904	0.906	0.558
H17	-1.822	0.606	-1.169
H18	-1.640	-1.452	0.145
H19	0.185	-2.435	-1.104
H20	0.960	-0.869	-1.321
H21	-0.639	-0.331	-2.721
H22	1.030	-0.359	1.102
H23	1.180	-2.792	0.750
H24	-0.332	-3.035	1.626
H25	1.102	-2.454	2.474
H26	0.031	-0.535	3.390
H27	-0.812	0.665	2.423
H28	-1.529	-0.924	2.670

Bonds of each atom but hydrogen, with their lengths:
C1: C2 1.507, H12 1.086, H13 1.089, H14 1.087
C2: C1 1.507, O3 1.226, N4 1.351
O3: C2 1.226
N4: C2 1.351, C5 1.454, H15 1.004
C5: N4 1.454, C6 1.530, H16 1.088, H17 1.088
C6: C5 1.530, C7 1.531, C9 1.536, H18 1.097
C7: C6 1.531, O8 1.409, H19 1.088, H20 1.097
O8: C7 1.409, H21 0.968
C9: C6 1.536, C10 1.527, C11 1.527, H22 1.095
C10: C9 1.527, H23 1.087, H24 1.092, H25 1.091
C11: C9 1.527, H26 1.090, H27 1.090, H28 1.091

Double bond: C2=O3

SMILES: CC(=O)NC[C@@H](CO)C(C)C


atom	x (Å)	y (Å)	z (Å)
C1	0.041	-2.179	-0.346
C2	0.297	-0.871	-0.421
C3	0.861	-0.243	-1.663
C4	0.006	0.030	0.762
C5	1.320	0.482	1.384
Br6	1.044	1.453	3.050
C7	-0.869	1.223	0.363
C8	-2.138	0.755	-0.288
O9	-2.494	1.082	-1.395
H10	0.241	-2.838	-1.179
H11	-0.378	-2.621	0.549
H12	1.080	-1.005	-2.407
H13	0.153	0.463	-2.099
H14	1.781	0.304	-1.455
H15	-0.527	-0.563	1.510
H16	1.943	-0.368	1.642
H17	1.869	1.160	0.739
H18	-1.130	1.784	1.264
H19	-0.347	1.891	-0.320
H20	-2.753	0.060	0.313

Bonds of each atom but hydrogen, with their lengths:
C1: C2 1.335, H10 1.081, H11 1.083
C2: C1 1.335, C3 1.502, C4 1.515
C3: C2 1.502, H12 1.087, H13 1.091, H14 1.090
C4: C2 1.515, C5 1.522, C7 1.532, H15 1.093
C5: C4 1.522, Br6 1.948, H16 1.085, H17 1.085
Br6: C5 1.948
C7: C4 1.532, C8 1.501, H18 1.093, H19 1.089
C8: C7 1.501, O9 1.208, H20 1.106
O9: C8 1.208

Double bonds: C1=C2, C8=O9

SMILES: C=C(C)[C@@H](CBr)CC=O


atom	x (Å)	y (Å)	z (Å)
O1	0.214	1.675	1.762
C2	0.853	0.648	1.633
C3	2.339	0.711	1.389
S4	2.689	0.265	-0.336
C5	0.191	-0.711	1.693
C6	-1.189	-0.721	1.015
O7	-2.087	0.145	1.667
C8	-1.036	-0.433	-0.463
C9	-1.345	0.804	-1.016
C10	-1.096	1.015	-2.369
N11	-0.579	0.096	-3.187
C12	-0.306	-1.096	-2.649
C13	-0.515	-1.404	-1.313
H14	2.863	-0.035	1.987
H15	2.707	1.705	1.623
H16	1.872	1.173	-0.887
H17	0.058	-0.957	2.750
H18	0.841	-1.461	1.245
H19	-1.603	-1.724	1.120
H20	-1.607	0.967	1.829
H21	-1.776	1.589	-0.412
H22	-1.325	1.974	-2.817
H23	0.100	-1.840	-3.323
H24	-0.262	-2.389	-0.942

Bonds of each atom but hydrogen, with their lengths:
O1: C2 1.216
C2: O1 1.216, C3 1.507, C5 1.513
C3: C2 1.507, S4 1.816, H14 1.090, H15 1.085
S4: C3 1.816, H16 1.340
C5: C2 1.513, C6 1.538, H17 1.093, H18 1.089
C6: C5 1.538, O7 1.408, C8 1.514, H19 1.090
O7: C6 1.408, H20 0.966
C8: C6 1.514, C9 1.390, C13 1.392
C9: C8 1.390, C10 1.392, H21 1.080
C10: C9 1.392, N11 1.335, H22 1.083
N11: C10 1.335, C12 1.336
C12: N11 1.336, C13 1.387, H23 1.083
C13: C8 1.392, C12 1.387, H24 1.083

Double bond: O1=C2
Aromatic bonds: C8:C9, C8:C13, C9:C10, C10:N11, N11:C12, C12:C13

SMILES: O=C(CS)C[C@@H](O)c1ccncc1